# Molecules with the same frame of different elements, calculated

| molecule | mean bond, hydrogen included (Å) | length (Å) |
| --- | --- | --- |
| H32Si26 | 1.94 | 11.6 |
| Ge14Si12H32 | 1.97 | 11.8 |
| C14H32Si12 | 1.58 | 9.5 |
| Ge26H32 | 2.00 | 12.0 |
| C26H32 | 1.33 | 7.9 |